## Computed conformers (gas phase, atoms numbered as in the SMILES, hydrogens last, from a machine-learned potential, ±0.1 kcal/mol)

### O=C(O[C@H]1C[C@H]2S[C@H]3CCO[C@H]3C[C@@H]2NCN1)[C@@H](O)c1nnno1

| conformer | shape | relative energy (kcal/mol) |
| --- | --- | --- |
| 1 | O1-C2-O3-C4 -8°; C2-O3-C4-C5 173°; O1-C2-C18-O19 -11°; C2-C18-O19-H43 14°; C2-C18-C20-N21 -18°; C5 on C6 equatorial; C9 on C8 equatorial; O11 on C12 axial; N15 on C14 equatorial; hydrogen bond O19-H···O1 2.05 Å | 0.00 |
| 2 | O1-C2-O3-C4 -4°; C2-O3-C4-C5 85°; O1-C2-C18-O19 6°; C2-C18-O19-H43 -1°; C2-C18-C20-N21 118°; C5 on C6 equatorial; C9 on C8 equatorial; O11 on C12 axial; N15 on C14 equatorial; hydrogen bond O19-H···O1 2.03 Å | 1.62 |
| 3 | O1-C2-O3-C4 -9°; C2-O3-C4-C5 90°; O1-C2-C18-O19 -8°; C2-C18-O19-H43 12°; C2-C18-C20-N21 -18°; C5 on C6 equatorial; C9 on C8 equatorial; O11 on C12 axial; N15 on C14 equatorial; hydrogen bond O19-H···O1 2.04 Å | 1.78 |
| 4 | O1-C2-O3-C4 -10°; C2-O3-C4-C5 89°; O1-C2-C18-O19 -10°; C2-C18-O19-H43 14°; C2-C18-C20-N21 -13°; hydrogen bond O19-H···O1 2.05 Å | 5.99 |

### O=C(O[C@H]1C[C@H]2S[C@H]3CCO[C@@H]3C[C@@H]2NCN1)[C@H](O)c1nnno1

| conformer | shape | relative energy (kcal/mol) |
| --- | --- | --- |
| 1 | O1-C2-O3-C4 -2°; C2-O3-C4-C5 166°; O1-C2-C18-O19 -3°; C2-C18-O19-H43 -2°; C2-C18-C20-N21 -119°; C5 on C6 equatorial; C9 on C8 equatorial; O11 on C12 equatorial; N15 on C14 equatorial; hydrogen bond O19-H···O1 2.02 Å | 0.00 |
| 2 | O1-C2-O3-C4 -4°; C2-O3-C4-C5 165°; O1-C2-C18-O19 -4°; C2-C18-O19-H43 0°; C2-C18-C20-N21 -118°; C5 on C6 equatorial; C9 on C8 equatorial; O11 on C12 equatorial; N15 on C14 equatorial; hydrogen bond O19-H···O1 2.03 Å | 0.25 |
| 3 | O1-C2-O3-C4 -7°; C2-O3-C4-C5 161°; O1-C2-C18-O19 -8°; C2-C18-O19-H43 3°; C2-C18-C20-N21 -117°; C5 on C6 equatorial; C9 on C8 equatorial; O11 on C12 equatorial; N15 on C14 equatorial; hydrogen bond O19-H···O1 2.04 Å | 2.15 |
| 4 | O1-C2-O3-C4 6°; C2-O3-C4-C5 84°; O1-C2-C18-O19 11°; C2-C18-O19-H43 -15°; C2-C18-C20-N21 19°; C5 on C6 equatorial; C9 on C8 equatorial; O11 on C12 equatorial; N15 on C14 equatorial; hydrogen bond O19-H···O1 2.06 Å | 3.16 |
| 5 | O1-C2-O3-C4 4°; C2-O3-C4-C5 -72°; O1-C2-C18-O19 -1°; C2-C18-O19-H43 -3°; C2-C18-C20-N21 -117°; C5 on C6 equatorial; C9 on C8 equatorial; O11 on C12 equatorial; N15 on C14 equatorial; hydrogen bond O19-H···O1 2.03 Å | 3.19 |

### N#Cc1snc(C(N)=O)c1OCCO

| conformer | shape | relative energy (kcal/mol) |
| --- | --- | --- |
| 1 | N5-C6-C7-N8 19°; C6-C7-N8-H15 -8°; C6-C10-O11-C12 -133°; C10-O11-C12-C13 131°; O11-C12-C13-O14 -63°; hydrogen bond O14-H···O9 1.94 Å | 0.00 |
| 2 | N5-C6-C7-N8 18°; C6-C7-N8-H15 -7°; C6-C10-O11-C12 -124°; C10-O11-C12-C13 75°; O11-C12-C13-O14 63°; hydrogen bond O14-H···O9 1.89 Å | 0.52 |
| 3 | N5-C6-C7-N8 -3°; C6-C7-N8-H15 177°; C6-C10-O11-C12 -62°; C10-O11-C12-C13 -129°; O11-C12-C13-O14 66° | 2.64 |

### COc1ccc(-c2ccc(C(=O)O)cc2)cc1

| conformer | shape | relative energy (kcal/mol) |
| --- | --- | --- |
| 1 | C1-O2-C3-C4 0°; C5-C6-C7-C8 -143°; C9-C10-C11-O12 -179°; C10-C11-O13-H25 -180° | 0.00 |
| 2 | C1-O2-C3-C4 -1°; C5-C6-C7-C8 -143°; C9-C10-C11-O12 1°; C10-C11-O13-H25 -180° | 0.01 |
| 3 | C1-O2-C3-C4 0°; C5-C6-C7-C8 -142°; C9-C10-C11-O12 162°; C10-C11-O13-H25 -7° | 5.96 |
| 4 | C1-O2-C3-C4 1°; C5-C6-C7-C8 -142°; C9-C10-C11-O12 -17°; C10-C11-O13-H25 -7° | 6.00 |